# Dissociation curves of CC/C(C)=N/O and acetone (CC(C)=O), H···O (calculated, isolated molecules, molecules kept rigid in the shapes that they have in contact, zero with the same shapes far apart, machine-learned potential, ±0.1 kcal/mol)

distance (Å): energy (kcal/mol)
- 1.46: -2.3
- 1.66: -6.9
- 1.86: -7.9
- 2.06: -7.4
- 2.26: -6.4
- 2.56: -4.8
- 2.86: -3.4
- 3.36: -2.0
- 3.86: -1.2
- 4.86: -0.5
- 5.86: -0.2
- 7.86: -0.1